# Heats of reaction, computed (isolated molecules, 298.15 K, machine-learned potential, ±3 kJ/mol)

| reaction | reaction enthalpy (kJ/mol) |
| --- | --- |
| O=[N+]([O-])c1ccc([N+](=O)[O-])o1 + chlorine, ClCl → O=[N+]([O-])c1cc(Cl)c([N+](=O)[O-])o1 + hydrogen chloride, Cl | -92 |
| N#CN1CCN(S)CC1 + chlorine, ClCl → N#CN1CCN(S)C(Cl)C1 + hydrogen chloride, Cl | -136 |
| SCN=CCCl + chlorine, ClCl → SC(Cl)N=CCCl + hydrogen chloride, Cl | -120 |
| COP(C)(=O)OCc1ccc(F)cc1 + water, O → methanol, CO + CP(=O)(O)OCc1ccc(F)cc1 | 14 |